## Geometry, calculated (isolated molecules, Å, at the energy minimum)

### O=C[C@@H]1CCC[C@@]2(Cc3ncnc4c3CCCS4)NCCCC[C@@H]12, C19H27N3OS

Rotational constants (GHz): 0.402, 0.143, 0.119

51
C19H27N3OS
O 0.52 -3.35 -2.63
C -0.49 -3.30 -1.98
C -0.67 -2.53 -0.70
C -1.76 -1.47 -0.94
C -2.08 -0.71 0.36
C -0.94 -0.81 1.38
C 0.45 -0.74 0.75
C 0.59 0.52 -0.15
C 0.08 1.81 0.44
N 0.47 2.09 1.70
C 0.01 3.21 2.23
N -0.82 4.08 1.67
C -1.20 3.81 0.41
C -0.74 2.68 -0.29
C -1.08 2.42 -1.74
C -1.58 3.65 -2.49
C -2.77 4.27 -1.79
S -2.31 5.01 -0.21
N 1.39 -0.72 1.87
C 2.82 -0.74 1.57
C 3.40 -2.13 1.69
C 2.87 -3.09 0.63
C 1.35 -3.18 0.56
C 0.66 -2.00 -0.14
H -1.40 -3.83 -2.33
H -1.09 -3.24 0.02
H -2.66 -1.96 -1.33
H -1.42 -0.79 -1.72
H -2.29 0.33 0.13
H -2.99 -1.12 0.81
H -1.05 -0.03 2.13
H -1.00 -1.76 1.92
H 1.65 0.64 -0.39
H 0.09 0.34 -1.10
H 0.34 3.44 3.23
H -1.83 1.63 -1.80
H -0.19 2.04 -2.25
H -0.78 4.39 -2.57
H -1.86 3.35 -3.50
H -3.56 3.53 -1.63
H -3.19 5.09 -2.37
H 1.19 0.14 2.38
H 3.32 -0.08 2.28
H 3.05 -0.34 0.57
H 4.49 -2.08 1.61
H 3.16 -2.51 2.68
H 3.27 -4.09 0.83
H 3.25 -2.80 -0.36
H 1.10 -4.08 -0.01
H 0.93 -3.30 1.56
H 1.28 -1.72 -1.00

### O=C[C@@H]1CCC[C@@]2(Cc3ncnc4c3CCCS4)NCCCC[C@H]12, C19H27N3OS

Rotational constants (GHz): 0.366, 0.159, 0.128

51
C19H27N3OS
O 1.28 -3.09 -1.65
C 1.60 -1.96 -1.95
C 2.46 -1.05 -1.12
C 2.77 -1.62 0.26
C 1.58 -1.49 1.21
C 1.05 -0.06 1.26
C 0.69 0.53 -0.11
C -0.51 -0.22 -0.73
C -1.86 0.14 -0.16
N -2.40 1.25 -0.70
C -3.58 1.63 -0.23
N -4.29 1.03 0.73
C -3.75 -0.08 1.24
C -2.52 -0.61 0.81
C -1.98 -1.91 1.35
C -3.06 -2.84 1.89
C -3.81 -2.19 3.04
S -4.78 -0.77 2.48
N 0.29 1.93 0.07
C 1.28 2.98 0.03
C 1.62 3.50 -1.37
C 2.42 2.55 -2.26
C 1.85 1.14 -2.35
C 1.95 0.40 -1.01
H 1.27 -1.54 -2.92
H 3.40 -0.99 -1.70
H 3.62 -1.06 0.67
H 3.07 -2.66 0.18
H 1.88 -1.80 2.21
H 0.81 -2.18 0.89
H 1.80 0.60 1.71
H 0.17 0.01 1.90
H -0.35 -1.29 -0.64
H -0.57 0.01 -1.80
H -4.02 2.51 -0.67
H -1.25 -1.71 2.13
H -1.44 -2.43 0.55
H -2.58 -3.75 2.25
H -3.76 -3.11 1.10
H -3.12 -1.87 3.82
H -4.54 -2.87 3.47
H -0.49 2.16 -0.53
H 0.89 3.82 0.61
H 2.19 2.66 0.55
H 0.67 3.73 -1.86
H 2.16 4.44 -1.28
H 3.44 2.48 -1.88
H 2.49 2.98 -3.26
H 0.82 1.18 -2.71
H 2.41 0.59 -3.11
H 2.74 0.89 -0.45